Distorted molecules: calculated forces (nN, ±0.014) and positions (pm); atoms in the order of the SMILES, hydrogens last

## CC(=O)NCC(=O)OC(=O)Cc1ccc(Cl)cc1

Energy above the relaxed shape: 1038 zJ

Forces:
C1 3.081 -8.269 -5.229
C2 -9.042 4.046 10.169
O3 2.374 -0.154 -1.278
N4 -5.533 -5.812 1.743
C5 17.363 12.135 -8.726
C6 -1.525 6.470 11.943
O7 1.267 -5.951 -6.238
O8 -1.971 3.066 -4.429
C9 -0.237 -13.039 1.924
O10 0.093 8.317 -2.699
C11 2.119 9.287 0.168
C12 1.296 2.245 -1.436
C13 -3.890 -8.960 -2.078
C14 -6.639 -8.419 -3.018
C15 2.721 8.186 6.022
Cl16 -0.590 -1.423 -1.021
C17 7.290 -2.642 -11.506
C18 -7.624 0.144 10.024
H19 -1.882 0.695 -0.852
H20 0.511 0.588 2.163
H21 2.276 3.351 -2.737
H22 4.537 4.433 -0.459
H23 -5.030 -2.905 -1.559
H24 -5.940 -9.272 6.207
H25 -1.697 -2.312 -0.425
H26 1.351 -3.724 -0.946
H27 0.739 5.663 4.949
H28 4.131 3.430 -0.864
H29 -0.298 -0.070 0.649
H30 0.752 0.903 -0.460

Positions:
C1 213.7 -85.9 -36.1
C2 196.7 -27.7 86.2
O3 218.4 85.9 126.5
N4 109.4 -99.4 174.2
C5 47.9 -50.4 309.6
C6 -16.8 78.3 290.1
O7 -18.9 168.9 382.8
O8 -97.5 102.9 191.1
C9 -182.2 15.3 145.1
O10 -191.8 -104.8 197.9
C11 -243.8 40.3 13.1
C12 -137.2 42.9 -100.2
C13 -33.9 153.2 -121.8
C14 60.4 142.4 -219.0
C15 39.2 22.7 -319.8
Cl16 166.6 27.6 -434.2
C17 -63.3 -63.3 -295.7
C18 -144.1 -56.7 -196.7
H19 288.1 -170.3 -13.8
H20 130.9 -126.1 -99.9
H21 271.1 -29.5 -98.3
H22 42.2 -188.2 151.3
H23 155.1 -2.6 365.7
H24 7.6 -120.7 355.8
H25 -327.6 -17.6 -6.6
H26 -286.4 153.4 25.9
H27 -35.9 214.4 -44.8
H28 134.7 208.1 -232.8
H29 -71.8 -140.8 -372.5
H30 -219.5 -136.3 -180.6

Bond to hydrogen, length, relaxed length, force on H away from its neighbour:
C1–H19 114.7 109.0 -1.898
C1–H20 112.0 108.9 -1.821
C1–H21 101.7 108.3 4.817
N4–H22 113.7 100.3 -6.052
C5–H23 130.1 108.8 -5.885
C5–H24 93.3 108.7 12.629
C11–H25 103.7 108.7 2.742
C11–H26 121.5 108.9 -4.039
C13–H27 98.4 108.1 7.381
C14–H28 100.1 108.0 5.435
C17–H29 109.4 108.0 -0.383
C18–H30 110.8 108.3 -1.227

## N#C[C@H]1C(=O)OC[C@@H]1CCO

Energy above the relaxed shape: 33 zJ

Forces:
N1 0.628 -0.997 -0.734
C2 -0.526 0.868 0.943
C3 1.102 1.285 -1.273
C4 0.162 0.562 -1.500
O5 0.576 -0.492 0.383
O6 -1.491 0.586 0.432
C7 0.096 -0.959 1.452
C8 0.107 -0.836 1.971
C9 -1.907 -2.327 0.936
C10 -1.806 0.467 -1.103
O11 2.179 0.691 -3.639
H12 -0.944 -1.192 -0.270
H13 0.399 0.199 -0.743
H14 0.198 0.419 -0.001
H15 0.119 0.307 -0.467
H16 0.909 1.415 0.225
H17 0.086 0.370 -0.290
H18 0.624 0.008 0.716
H19 0.710 0.861 -0.280
H20 -1.224 -1.235 3.243

Positions:
N1 156.7 -171.4 -287.4
C2 108.8 -79.7 -237.5
C3 46.1 26.7 -160.7
C4 -72.6 90.3 -232.9
O5 -89.6 110.9 -349.6
O6 -160.3 128.6 -141.1
C7 -118.0 95.8 -10.0
C8 -13.4 -14.5 -29.4
C9 91.8 -28.6 81.1
C10 34.7 -84.6 213.2
O11 -63.6 9.9 261.9
H12 120.5 110.0 -144.3
H13 -203.1 63.4 51.3
H14 -74.8 182.7 38.0
H15 -65.2 -111.0 -37.4
H16 135.8 65.7 101.9
H17 168.2 -100.5 50.4
H18 114.9 -96.9 283.5
H19 -15.6 -183.1 200.0
H20 -96.0 -19.0 342.9

Bond to hydrogen, length, relaxed length, force on H away from its neighbour:
C3–H12 112.9 109.5 -1.541
C7–H13 109.8 108.2 -0.783
C7–H14 108.3 108.9 0.415
C8–H15 109.8 109.3 -0.292
C9–H16 106.1 109.3 1.678
C9–H17 109.3 109.2 -0.102
C10–H18 107.4 109.2 0.934
C10–H19 111.4 109.3 -1.049
O11–H20 91.9 95.9 3.678